Isomers, calculated (isolated molecules, 298.15 K):

C13H25N3O3S (±0.013 eV):

isomer	ΔH relative to the lowest isomer listed (eV)
C[C@@](CCO)([C@@H](O[C@H]1CN1)C(N)=O)N1CCCCSC1	0.000
C[C@@](CCO)([C@H](O[C@H]1CN1)C(N)=O)N1CCCCSC1	0.021
C[C@@](CCO)([C@H](O[C@@H]1CN1)C(N)=O)N1CCCCSC1	0.093
C[C@@](CCO)([C@@H](O[C@@H]1CN1)C(N)=O)N1CCCCSC1	0.115

C4H6N4O2 (±0.02 eV):

isomer	ΔH relative to the lowest isomer listed (eV)
CC(=O)NNC(=O)NC#N	0.000
NCC(=O)Nc1ncno1	0.429
NNc1cnc(C(N)=O)o1	0.491
CNC(=O)CC(=O)N=[N+]=[N-]	0.610
COC(=O)n1nnnc1C	0.728
CCC(=O)Nc1nnno1	1.198

C10H7BrFN3O3S (±0.013 eV):

isomer	ΔH relative to the lowest isomer listed (eV)
CS(=O)(=O)c1c(/C=N/O)cc(Br)c2c(F)nncc12	0.000
CS(=O)(=O)c1c(/C=N\O)cc(Br)c2c(F)nncc12	0.038

C16H20O (±0.012 eV):

isomer	ΔH relative to the lowest isomer listed (eV)
C=C[C@H](C[C@H](C=C)[C@H]1CO1)c1ccc(C)cc1	0.000
C=C[C@@H](C[C@H](C=C)[C@H]1CO1)c1ccc(C)cc1	0.010
C=C[C@H](C[C@H](C=C)[C@@H]1CO1)c1ccc(C)cc1	0.012
C=C[C@@H](C[C@H](C=C)[C@@H]1CO1)c1ccc(C)cc1	0.040

C12H17N5O3 (±0.013 eV):

isomer	ΔH relative to the lowest isomer listed (eV)
O=C(O)/C(=N/O)[C@@H]1CCCN[C@H]1NCc1ccncn1	0.000
O=C(O)/C(=N\O)[C@@H]1CCCN[C@@H]1NCc1ccncn1	0.169
O=C(O)/C(=N/O)[C@@H]1CCCN[C@@H]1NCc1ccncn1	0.182
O=C(O)/C(=N\O)[C@@H]1CCCN[C@H]1NCc1ccncn1	0.371

C8H10BNO (±0.02 eV):

isomer	ΔH relative to the lowest isomer listed (eV)
NC(=O)CBc1ccccc1	0.000
NC(=O)BCc1ccccc1	0.384
CC(=O)CBc1ccncc1	0.854
Nc1ccc(CBC=O)cc1	1.284
B(C[C@@H]1CO1)c1ccncc1	2.169

C12H14O (±0.02 eV):

isomer	ΔH relative to the lowest isomer listed (eV)
C=C(/C=C/CCO)c1ccccc1	0.000
C=C(/C=C/Cc1ccccc1)OC	0.259
C=C(/C=C/OC)Cc1ccccc1	0.334

C3H10OS2Si (±0.014 eV):

isomer	ΔH relative to the lowest isomer listed (eV)
COCSSC[SiH3]	0.000
C[S@@](=O)CSC[SiH3]	0.333